Calculated conformers (isolated molecules, atoms numbered as in the SMILES, hydrogens last, ±0.1 kcal/mol)

N#C[C@H](COc1ccccc1)[C@H]1CO1

conformer: shape | energy above the lowest (kcal/mol)
1: C2-C3-C4-O5 172°; C3-C4-O5-C6 180°; C4-O5-C6-C7 179°; C2-C3-C12-C13 -16° | 0.00
2: C2-C3-C4-O5 174°; C3-C4-O5-C6 -77°; C4-O5-C6-C7 -5°; C2-C3-C12-C13 -18° | 0.69
3: C2-C3-C4-O5 176°; C3-C4-O5-C6 -75°; C4-O5-C6-C7 -8°; C2-C3-C12-C13 -17° | 0.70
4: C2-C3-C4-O5 173°; C3-C4-O5-C6 -180°; C4-O5-C6-C7 -1°; C2-C3-C12-C13 -147° | 0.92
5: C2-C3-C4-O5 -52°; C3-C4-O5-C6 178°; C4-O5-C6-C7 1°; C2-C3-C12-C13 107° | 1.26

N#C[C@H](COc1ccccc1)c1ccc(F)cc1

1: C2-C3-C4-O5 171°; C3-C4-O5-C6 178°; C4-O5-C6-C7 -178°; C2-C3-C12-C13 -150° | 0.00
2: C2-C3-C4-O5 172°; C3-C4-O5-C6 175°; C4-O5-C6-C7 5°; C2-C3-C12-C13 -149° | 0.01
3: C2-C3-C4-O5 177°; C3-C4-O5-C6 -73°; C4-O5-C6-C7 -10°; C2-C3-C12-C13 32° | 0.12
4: C2-C3-C4-O5 179°; C3-C4-O5-C6 -73°; C4-O5-C6-C7 -11°; C2-C3-C12-C13 -149° | 0.14
5: C2-C3-C4-O5 61°; C3-C4-O5-C6 -175°; C4-O5-C6-C7 175°; C2-C3-C12-C13 31° | 0.19